Computed isomers (gas phase, 298.15 K)

C12H14O (±2 kJ/mol)

| isomer | enthalpy above the lowest of these (kJ/mol) |
| --- | --- |
| Cc1ccc(/C=C(\O)C2CC2)cc1 | 0.0 |
| c1ccc(O[C@@H]2[C@@H]3CCC[C@@H]32)cc1 | 5.7 |
| OC/C=C(/c1ccccc1)C1CC1 | 45.6 |
| C=C(c1ccc(OC)cc1)C1CC1 | 65.8 |
| C=C(C)/C=C(/c1ccco1)C1CC1 | 123.4 |
| C=CC/C(=C\c1ccco1)C1CC1 | 140.3 |

C6H8BrCl (±1.5 kJ/mol)

| isomer | enthalpy above the lowest of these (kJ/mol) |
| --- | --- |
| ClC[C@@H]1C[C@H]1/C=C\Br | 0.0 |
| ClC/C=C/[C@@H]1C[C@@H]1Br | 10.3 |
| CC#CCC[C@@H](Cl)Br | 16.5 |
| C#C[C@@H](Br)CCCCl | 31.9 |
| C#CCCC[C@@H](Cl)Br | 33.7 |

C13H17N (±1 kJ/mol)

| isomer | enthalpy above the lowest of these (kJ/mol) |
| --- | --- |
| C=Cc1cccc(/C=C/CN(C)C)c1 | 0.0 |
| C=Cc1cccc(/C=C\CN(C)C)c1 | 4.4 |

C11H9F4N (±3 kJ/mol)

| isomer | enthalpy above the lowest of these (kJ/mol) |
| --- | --- |
| N#CC[C@@H](F)Cc1ccc(C(F)(F)F)cc1 | 0.0 |
| FC/N=C/C=C/c1ccc(C(F)(F)F)cc1 | 72.6 |